One bond to hydrogen stretched or pressed, calculated positions (Å) and forces (eV/Å, ±0.009). Atoms in the order of the SMILES, hydrogens last

molecule                  bond    relaxed length (Å)  length (Å)  force on H, away from its neighbour (eV/Å)  energy above the relaxed shape (eV)
CC(=O)O[C@@H](N)CCC(=O)O  C1–H12  1.089               1.001       3.741                                       0.149

## CC(=O)O[C@@H](N)CCC(=O)O

22
positions, forces
C 0.344 -1.347 -3.538 2.017 2.781 -0.775
C 0.819 -0.715 -2.262 0.053 0.053 -0.075
O 1.962 -0.709 -1.878 0.003 0.004 0.034
O -0.202 -0.158 -1.590 -0.006 0.005 0.015
C 0.136 0.499 -0.325 0.027 0.004 -0.002
N -0.829 1.492 -0.020 -0.020 -0.014 0.017
C 0.212 -0.565 0.753 -0.002 0.004 -0.008
C 0.480 0.032 2.124 0.011 0.022 0.020
C -0.761 0.572 2.780 -0.010 0.007 -0.007
O -1.891 0.227 2.544 0.015 0.000 0.002
O -0.467 1.476 3.734 -0.003 -0.008 -0.006
H -0.232 -2.136 -3.318 -2.151 -2.950 0.818
H -0.262 -0.644 -4.103 0.054 0.056 -0.009
H 1.199 -1.669 -4.121 0.031 0.060 -0.011
H 1.108 0.968 -0.468 -0.011 -0.008 -0.006
H -1.743 1.092 0.144 0.008 0.006 0.002
H -0.889 2.193 -0.742 0.003 0.002 -0.012
H -0.729 -1.115 0.769 -0.007 -0.006 0.005
H 1.007 -1.257 0.485 0.004 0.000 -0.001
H 1.227 0.824 2.085 -0.015 -0.018 -0.002
H 0.869 -0.731 2.801 0.001 -0.003 -0.001
H -1.310 1.738 4.125 0.000 0.001 0.002